Calculated conformers of C=C(C)C[C@@H](CN)C(C)=O (isolated molecules, atoms numbered as in the SMILES, hydrogens last, machine-learned potential, ±0.4 kJ/mol)

| conformer | shape | relative energy (kJ/mol) |
| --- | --- | --- |
| 1 | C1-C2-C4-C5 109°; C2-C4-C5-C6 176°; C4-C5-C6-N7 175°; C5-C6-N7-H21 -79°; C4-C5-C8-C9 103° | 0.00 |
| 2 | C1-C2-C4-C5 -120°; C2-C4-C5-C6 54°; C4-C5-C6-N7 55°; C5-C6-N7-H21 49°; C4-C5-C8-C9 147° | 2.92 |
| 3 | C1-C2-C4-C5 122°; C2-C4-C5-C6 -175°; C4-C5-C6-N7 176°; C5-C6-N7-H21 179°; C4-C5-C8-C9 -71° | 2.99 |
| 4 | C1-C2-C4-C5 101°; C2-C4-C5-C6 169°; C4-C5-C6-N7 56°; C5-C6-N7-H21 50°; C4-C5-C8-C9 138° | 4.13 |
| 5 | C1-C2-C4-C5 124°; C2-C4-C5-C6 -177°; C4-C5-C6-N7 -178°; C5-C6-N7-H21 56°; C4-C5-C8-C9 -57° | 5.58 |